**Computed isomers of C6H14N2O (isolated molecules, 298.15 K, machine-learned potential, ±0.4 kcal/mol)**

| isomer | relative enthalpy (kcal/mol) |
| --- | --- |
| CCO[C@H]1CCNCN1 | 33.1 |
| ON[C@H]1CCCCCN1 | 59.3 |
| CCCN(C=O)CCN | 18.5 |
| CO[C@H]1CCCC1(N)N | 27.0 |
| CC(=O)C[C@H](N)CCN | 21.3 |
| CNC(=O)NC(C)(C)C | 0.0 |